# Reaction energies (computed, isolated molecules, 298.15 K, ±0.6 kcal/mol)

reaction	ΔH (kcal/mol)	ΔG (kcal/mol)
O=c1cc(CF)oc2ccccc12 + ClCl → O=c1cc(CF)oc2cccc(Cl)c12 + Cl	-23.1	-22.6
OCCC[SiH3] + ClCl → OCCC([SiH3])Cl + Cl	-29.0	-28.3
NC(=O)C1CC(CO)CCC1=O + O → N + O=C(O)C1CC(CO)CCC1=O	3.0	2.3
CN(C)C1CCC1Cl + [H][H] → CN(C)CCCCCl	-28.7	-21.1
O=[N+]([O-])c1ccc(C2C=CCOO2)cc1 + ClCl → O=[N+]([O-])c1ccc(C2C=CCOO2)c(Cl)c1 + Cl	-28.3	-27.3
COC1CCCC(S)O1 + ClCl → COC1(Cl)CCCC(S)O1 + Cl	-34.2	-33.6
CN(C)c1c[nH]c(C(C)(C)C)n1 + C → CC(C)C + Cc1nc(N(C)C)c[nH]1	4.8	2.1
C1CNC2CC2SC1 + [H][H] → C1CNCCCSC1	-30.5	-22.2
CC([SiH3])OS(C)(=O)=O + N → CC(N)[SiH3] + CS(=O)(=O)O	1.2	-0.1
O=COCCO + C → CCOC=O + CO	5.3	2.8
C#CCn1cncn1 + ClCl → C#CCn1cnc(Cl)n1 + Cl	-26.9	-26.3
CCNC(=O)NCC + ClCl → CCNC(=O)NC(C)Cl + Cl	-33.4	-32.6